# Electron affinities of radicals (computed, isolated molecules, 298.15 K, ±2 kJ/mol)

{"radical": "COC(=O)[CH]C(=O)OC(C)C", "anion": "COC(=O)[CH-]C(=O)OC(C)C", "electron_affinity_kj_per_mol": 262.6}